Bond lengths and angles, computed (gas phase, atoms numbered as in the SMILES, hydrogens last):

C=C[C@@H](S/C=C/CF)[S@@](C)=O:

bond: length (Å)
C1=C2: 1.332
C2-C3: 1.492
C3-S4: 1.813
S4-C5: 1.755
C5=C6: 1.334
C6-C7: 1.488
C7-F8: 1.393
C3-S9: 1.839
S9-C10: 1.796
S9=O11: 1.483

angle: value (degrees)
C1-C2-C3: 123.5
C2-C3-S4: 108.2
C2-C3-S9: 110.1
S4-C3-S9: 108.7
C3-S4-C5: 101.5
S4-C5-C6: 121.0
C5-C6-C7: 121.6
C6-C7-F8: 109.8
C3-S9-C10: 96.3
C3-S9-O11: 107.0
C10-S9-O11: 105.6

C=C[C@@H](S/C=C\CF)[S@](C)=O:

bond: length (Å)
C1=C2: 1.332
C2-C3: 1.496
C3-S4: 1.801
S4-C5: 1.759
C5=C6: 1.336
C6-C7: 1.487
C7-F8: 1.390
C3-S9: 1.852
S9-C10: 1.790
S9=O11: 1.482

angle: value (degrees)
C1-C2-C3: 126.3
C2-C3-S4: 114.0
C2-C3-S9: 108.3
S4-C3-S9: 113.9
C3-S4-C5: 100.0
S4-C5-C6: 122.6
C5-C6-C7: 125.3
C6-C7-F8: 109.3
C3-S9-C10: 98.2
C3-S9-O11: 107.0
C10-S9-O11: 106.5

Nc1ccnnc1OC(F)(F)F:

bond: length (Å)
N1-C2: 1.367
C2:C3: 1.380
C3:C4: 1.395
C4:N5: 1.324
N5:N6: 1.343
N6:C7: 1.300
C7-O8: 1.380
O8-C9: 1.365
C9-F10: 1.321
C9-F11: 1.325
C9-F12: 1.320
C7:C2: 1.411

angle: value (degrees)
N1-C2-C3: 125.3
N1-C2-C7: 120.8
C3-C2-C7: 113.9
C2-C3-C4: 117.9
C3-C4-N5: 124.7
C4-N5-N6: 117.7
N5-N6-C7: 119.8
N6-C7-O8: 120.3
N6-C7-C2: 126.1
O8-C7-C2: 113.6
C7-O8-C9: 120.2
O8-C9-F10: 112.5
O8-C9-F11: 105.8
O8-C9-F12: 112.5

CC[C@@]1(Br)CCCOC1:

bond: length (Å)
C1-C2: 1.521
C2-C3: 1.524
C3-Br4: 1.975
C3-C5: 1.524
C5-C6: 1.524
C6-C7: 1.517
C7-O8: 1.418
O8-C9: 1.404
C9-C3: 1.526

angle: value (degrees)
C1-C2-C3: 115.6
C2-C3-Br4: 108.3
C2-C3-C5: 113.4
C2-C3-C9: 109.5
Br4-C3-C5: 108.5
Br4-C3-C9: 107.3
C5-C3-C9: 109.7
C3-C5-C6: 111.9
C5-C6-C7: 110.1
C6-C7-O8: 111.2
C7-O8-C9: 111.4
O8-C9-C3: 114.0